**Calculated isomers (isolated molecules, 298.15 K, from a machine-learned potential, ±0.3 kcal/mol)**

**C10H14N6O3S**

isomer: ΔH relative to the lowest isomer listed (kcal/mol)
C#C[C@@]1(CNc2nn[nH]n2)S[C@@H](C(=O)OC)C[C@H]1NO: 0.0
C#C[C@@]1(CNc2nn[nH]n2)S[C@H](C(=O)OC)C[C@@H]1NO: 1.9
C#C[C@@]1(CNc2nn[nH]n2)S[C@H](C(=O)OC)C[C@H]1NO: 2.6
C#C[C@@]1(CNc2nn[nH]n2)S[C@@H](C(=O)OC)C[C@@H]1NO: 3.4

**C12H14ClNO**

C=C[C@@H](OC/C=C\N)c1ccc(Cl)cc1: 0.0
C=C[C@@H](OC/C=C/N)c1ccc(Cl)cc1: 0.9